# Computed bond dissociation enthalpy by substituent (gas phase, 298.15 K, machine-learned potential, ±0.6 kcal/mol)

substituent: molecule | product | bond dissociation enthalpy (kcal/mol)
acetoxy: CC(=O)OCNS(=O)(=O)C[N+](=O)[O-] | [CH2]OC(C)=O + [NH]S(=O)(=O)C[N+](=O)[O-] | 95.5
dimethylamino: CN(C)CNS(=O)(=O)C[N+](=O)[O-] | [CH2]N(C)C + [NH]S(=O)(=O)C[N+](=O)[O-] | 90.3
acetyl: CC(=O)CNS(=O)(=O)C[N+](=O)[O-] | [CH2]C(C)=O + [NH]S(=O)(=O)C[N+](=O)[O-] | 89.1
methylsulfonyl: CS(=O)(=O)CNS(=O)(=O)C[N+](=O)[O-] | [CH2]S(C)(=O)=O + [NH]S(=O)(=O)C[N+](=O)[O-] | 94.4
acetamido: CC(=O)NCNS(=O)(=O)C[N+](=O)[O-] | [CH2]NC(C)=O + [NH]S(=O)(=O)C[N+](=O)[O-] | 90.9